## Calculated conformers of CO[C@H](NO)OC(=O)[C@H]1OC[C@@H](C#N)[C@H](Br)[C@H]1[N+](=O)[O-] (isolated molecules, atoms numbered as in the SMILES, hydrogens last, machine-learned potential, ±0.004 eV)

| conformer | shape | ΔE (eV) |
| --- | --- | --- |
| 1 | C1-O2-C3-N4 -167°; O2-C3-N4-O5 -167°; C3-N4-O5-H26 -120°; O2-C3-O6-C7 -142°; C3-O6-C7-O8 6°; C7 on C9 axial; C13 on C12 equatorial; Br16 on C15 equatorial; N18 on C17 equatorial | 0.000 |
| 2 | C1-O2-C3-N4 -166°; O2-C3-N4-O5 165°; C3-N4-O5-H26 113°; O2-C3-O6-C7 -104°; C3-O6-C7-O8 10°; C7 on C9 axial; C13 on C12 equatorial; Br16 on C15 equatorial; N18 on C17 equatorial; hydrogen bond O5-H···O19 2.11 Å | 0.061 |
| 3 | C1-O2-C3-N4 52°; O2-C3-N4-O5 175°; C3-N4-O5-H26 -122°; O2-C3-O6-C7 -94°; C3-O6-C7-O8 -3°; C7 on C9 axial; C13 on C12 equatorial; Br16 on C15 equatorial; N18 on C17 equatorial | 0.072 |
| 4 | C1-O2-C3-N4 -72°; O2-C3-N4-O5 -73°; C3-N4-O5-H26 114°; O2-C3-O6-C7 -174°; C3-O6-C7-O8 2°; C7 on C9 axial; C13 on C12 equatorial; Br16 on C15 equatorial; N18 on C17 equatorial | 0.091 |
| 5 | C1-O2-C3-N4 -165°; O2-C3-N4-O5 78°; C3-N4-O5-H26 -110°; O2-C3-O6-C7 -153°; C3-O6-C7-O8 2°; C7 on C9 axial; C13 on C12 equatorial; Br16 on C15 equatorial; N18 on C17 equatorial | 0.113 |